**Isomers (calculated, isolated molecules, 298.15 K)**

**C11H18OSi (±0.6 kcal/mol)**

isomer: relative enthalpy (kcal/mol)
C#CCC(=C)CO/C=C/[Si](C)(C)C: 67.0
CC#C[C@H]1CC[C@@H]([Si](C)(C)C)C1=O: 26.6
COCc1ccc([Si](C)(C)C)cc1: 6.1
C[Si](C)(CCCO)c1ccccc1: 0.0

**C7H7BrO2 (±0.5 kcal/mol)**

C#CCC(=O)O[C@H](Br)C=C: 16.1
CC#C/C=C/C(=O)OCBr: 7.4
C#CCC(=O)/C=C\[C@H](O)Br: 20.4
C#CC[C@H]1COC(=O)[C@@H]1Br: 0.0

**C7H7FN2O2 (±0.5 kcal/mol)**

O=C(O)[C@H](F)Nc1ccncc1: 0.0
O=[N+]([O-])CNc1cccc(F)c1: 70.0
O=[N+]([O-])[C@H](F)Cc1ccncc1: 73.6

**C18H20 (±0.3 kcal/mol)**

CCC/C=C\c1cccc(Cc2ccccc2)c1: 0.4
CCC/C=C/c1cccc(Cc2ccccc2)c1: 0.0

**C10H20OSi (±0.2 kcal/mol)**

C[Si](C)(C)[C@@H]1CC[C@H](C=O)CC1: 0.4
C[Si](C)(C)[C@@H]1CC[C@@H](C=O)CC1: 0.0

**C15H25N3OS (±0.3 kcal/mol)**

Cc1oc(N[C@H]2CCC[C@H](C(C)(C)C)S2)nc1/C=C\N: 0.0
Cc1oc(N[C@H]2CCC[C@@H](C(C)(C)C)S2)nc1/C=C\N: 0.2
Cc1oc(N[C@H]2CCC[C@@H](C(C)(C)C)S2)nc1/C=C/N: 3.7
Cc1oc(N[C@H]2CCC[C@H](C(C)(C)C)S2)nc1/C=C/N: 2.9